Geometry and vibrations, computed (gas phase, Å, at the energy minimum):

CCO[C@@]1(S(C)(=O)=O)C[C@H]2CN[C@@H]2[C@@H]1S(N)(=O)=O, C9H18N2O5S2

Harmonic vibrations (cm^-1): 38, 49, 80, 100, 119, 130, 146, 170, 180, 188, 195, 230, 238, 248, 262, 281, 298, 312, 319, 337, 352, 365, 377, 427, 461, 494, 515, 529, 544, 621, 630, 674, 701, 735, 769, 780, 824, 831, 844, 896, 913, 938, 945, 968, 978, 984, 1001, 1019, 1053, 1068, 1107, 1115, 1123, 1136, 1142, 1157, 1175, 1192, 1195, 1204, 1207, 1240, 1257, 1287, 1305, 1307, 1325, 1349, 1355, 1366, 1370, 1405, 1412, 1420, 1432, 1438, 1456, 1477, 1492, 1495, 1506, 1513, 1525, 1570, 2982, 3030, 3034, 3048, 3066, 3092, 3114, 3122, 3122, 3130, 3139, 3142, 3149, 3171, 3193, 3490, 3506, 3622
Zero-point energy: 767.8 kJ/mol
Entropy at 298.15 K (vibrations below 60 cm^-1 counted as 60): 571.8 J/(mol K)
Rotational constants (GHz): 0.508, 0.337, 0.268

36
C9H18N2O5S2
C 2.008 -3.194 1.133
C 1.698 -2.192 0.049
O 0.656 -1.339 0.552
C 0.564 -0.010 0.084
S 1.767 0.984 1.034
C 1.403 0.641 2.724
O 3.055 0.410 0.744
O 1.533 2.367 0.751
C 0.903 0.175 -1.456
C -0.415 0.710 -1.967
C -1.437 0.482 -3.107
N -2.492 0.488 -2.018
C -1.420 -0.009 -1.120
C -0.981 0.307 0.304
S -1.616 1.901 0.849
N -3.212 1.530 0.703
O -1.379 2.040 2.253
O -1.263 2.940 -0.058
H 2.732 -3.921 0.769
H 1.106 -3.724 1.435
H 2.429 -2.695 2.003
H 2.580 -1.607 -0.199
H 1.332 -2.698 -0.847
H 1.447 -0.433 2.877
H 0.431 1.056 2.972
H 2.193 1.141 3.280
H 1.155 -0.799 -1.868
H 1.752 0.840 -1.594
H -0.481 1.768 -1.721
H -1.343 -0.498 -3.581
H -1.557 1.264 -3.850
H -3.231 -0.190 -2.167
H -1.294 -1.093 -1.244
H -1.344 -0.378 1.066
H -3.734 1.978 1.443
H -3.544 1.757 -0.228

CCO[C@@]1(S(C)(=O)=O)C[C@H]2CN[C@H]2[C@@H]1S(N)(=O)=O, C9H18N2O5S2

Harmonic vibrations (cm^-1): 25, 62, 80, 103, 124, 147, 157, 163, 174, 180, 191, 220, 236, 257, 263, 276, 295, 314, 331, 346, 355, 373, 377, 414, 448, 502, 511, 549, 566, 590, 670, 690, 747, 756, 800, 808, 828, 834, 860, 872, 895, 909, 956, 972, 984, 984, 994, 1011, 1031, 1055, 1081, 1100, 1115, 1121, 1132, 1160, 1179, 1180, 1196, 1202, 1217, 1225, 1269, 1283, 1298, 1314, 1317, 1339, 1347, 1350, 1350, 1368, 1397, 1406, 1421, 1432, 1452, 1476, 1480, 1494, 1507, 1518, 1534, 1568, 3049, 3050, 3062, 3068, 3075, 3077, 3103, 3113, 3124, 3128, 3131, 3132, 3146, 3173, 3199, 3492, 3537, 3627
Zero-point energy: 768.0 kJ/mol
Entropy at 298.15 K (vibrations below 60 cm^-1 counted as 60): 569.4 J/(mol K)
Rotational constants (GHz): 0.471, 0.385, 0.271

36
C9H18N2O5S2
C 3.359 -1.111 0.911
C 2.406 -0.498 -0.085
O 1.106 -0.516 0.531
C 0.083 0.334 0.049
S 0.392 1.979 0.810
C 0.505 1.681 2.541
O -0.716 2.854 0.534
O 1.694 2.376 0.348
C 0.023 0.548 -1.472
C -0.795 -0.606 -2.054
C -0.050 -1.933 -2.277
N -0.599 -2.495 -1.009
C -1.473 -1.298 -0.848
C -1.218 -0.447 0.400
S -2.726 0.402 0.880
N -2.983 1.452 -0.346
O -3.781 -0.557 0.809
O -2.467 1.071 2.116
H 4.349 -1.204 0.467
H 3.437 -0.487 1.800
H 3.019 -2.101 1.209
H 2.374 -1.092 -0.999
H 2.696 0.521 -0.328
H -0.463 1.360 2.911
H 0.788 2.641 2.968
H 1.282 0.941 2.708
H -0.499 1.489 -1.650
H 1.018 0.643 -1.902
H -1.433 -0.273 -2.868
H 1.036 -1.876 -2.335
H -0.412 -2.495 -3.137
H 0.111 -2.515 -0.288
H -2.523 -1.559 -0.942
H -1.024 -1.067 1.278
H -3.968 1.488 -0.568
H -2.553 2.351 -0.163

[SiH3]/N=C/C=C\Cc1ccccc1, C10H13NSi

Harmonic vibrations (cm^-1): 16, 17, 82, 96, 102, 163, 189, 229, 266, 340, 380, 410, 425, 492, 539, 599, 628, 708, 713, 715, 758, 765, 830, 856, 859, 925, 937, 962, 965, 969, 987, 990, 995, 1006, 1020, 1020, 1050, 1098, 1137, 1173, 1200, 1215, 1225, 1265, 1310, 1337, 1364, 1383, 1442, 1484, 1491, 1533, 1634, 1653, 1661, 1693, 2204, 2267, 2269, 2992, 3050, 3105, 3151, 3170, 3172, 3185, 3187, 3196, 3208
Zero-point energy: 523.1 kJ/mol
Entropy at 298.15 K (vibrations below 60 cm^-1 counted as 60): 464.7 J/(mol K)
Rotational constants (GHz): 2.036, 0.292, 0.270

25
C10H13NSi
Si -1.401 4.031 -2.389
N -1.357 3.400 -0.774
C -0.560 2.466 -0.427
C -0.546 1.951 0.938
C 0.235 0.957 1.391
C 1.236 0.152 0.616
C 0.830 -1.303 0.561
C -0.336 -1.678 -0.109
C -0.725 -3.010 -0.161
C 0.044 -3.987 0.465
C 1.202 -3.623 1.139
C 1.592 -2.287 1.185
H -1.125 5.477 -2.335
H -2.750 3.813 -2.940
H -0.401 3.371 -3.264
H 0.143 2.013 -1.138
H -1.244 2.433 1.610
H 0.125 0.665 2.429
H 2.207 0.229 1.107
H 1.358 0.539 -0.395
H -0.943 -0.919 -0.586
H -1.628 -3.286 -0.687
H -0.260 -5.023 0.427
H 1.805 -4.375 1.628
H 2.497 -2.007 1.708

[SiH3]/N=C\C=C/Cc1ccccc1, C10H13NSi

Harmonic vibrations (cm^-1): 17, 19, 43, 76, 123, 140, 178, 244, 302, 339, 410, 410, 441, 502, 559, 606, 628, 709, 724, 727, 750, 757, 766, 850, 859, 924, 936, 953, 970, 976, 982, 988, 994, 1006, 1018, 1020, 1050, 1098, 1128, 1173, 1200, 1216, 1225, 1274, 1310, 1337, 1365, 1397, 1454, 1485, 1492, 1533, 1634, 1653, 1667, 1700, 2206, 2269, 2269, 3049, 3059, 3108, 3149, 3171, 3173, 3181, 3187, 3197, 3208
Zero-point energy: 523.8 kJ/mol
Entropy at 298.15 K (vibrations below 60 cm^-1 counted as 60): 466.5 J/(mol K)
Rotational constants (GHz): 2.377, 0.288, 0.269

25
C10H13NSi
Si -3.959 -0.214 -2.864
N -3.506 -0.050 -1.204
C -2.435 0.361 -0.652
C -1.227 0.837 -1.326
C -0.104 1.233 -0.706
C 0.167 1.259 0.769
C 1.259 0.280 1.139
C 1.080 -1.084 0.907
C 2.069 -1.996 1.252
C 3.257 -1.553 1.827
C 3.447 -0.196 2.054
C 2.451 0.714 1.712
H -2.939 0.164 -3.873
H -4.309 -1.629 -3.071
H -5.148 0.630 -3.072
H -2.404 0.357 0.440
H -1.256 0.857 -2.408
H 0.730 1.544 -1.327
H -0.732 1.037 1.340
H 0.484 2.264 1.052
H 0.161 -1.432 0.452
H 1.916 -3.050 1.071
H 4.029 -2.261 2.094
H 4.367 0.156 2.500
H 2.601 1.771 1.894

O=C(NCCl)Nc1ccc([N+](=O)[O-])cc1, C8H8ClN3O3

Harmonic vibrations (cm^-1): 20, 27, 58, 69, 79, 116, 135, 226, 251, 304, 314, 350, 399, 421, 436, 486, 504, 530, 547, 636, 680, 696, 701, 743, 765, 770, 832, 845, 877, 880, 946, 976, 1003, 1031, 1059, 1131, 1138, 1165, 1200, 1216, 1276, 1286, 1330, 1342, 1358, 1386, 1438, 1480, 1533, 1543, 1569, 1596, 1652, 1663, 1793, 3131, 3177, 3209, 3233, 3238, 3264, 3612, 3635
Zero-point energy: 438.5 kJ/mol
Entropy at 298.15 K (vibrations below 60 cm^-1 counted as 60): 498.2 J/(mol K)
Rotational constants (GHz): 1.972, 0.174, 0.167

23
C8H8ClN3O3
O -0.152 1.707 1.754
C 0.282 1.967 0.656
N 0.725 3.238 0.310
C 0.936 4.175 1.354
Cl 2.539 3.977 2.161
N 0.357 1.079 -0.393
C -0.040 -0.262 -0.403
C -0.454 -0.951 0.739
C -0.816 -2.286 0.635
C -0.763 -2.920 -0.595
N -1.146 -4.328 -0.693
O -1.521 -4.886 0.327
O -1.068 -4.861 -1.791
C -0.353 -2.253 -1.740
C 0.007 -0.923 -1.636
H 1.359 3.308 -0.469
H 0.186 4.028 2.120
H 0.922 5.185 0.965
H 0.623 1.452 -1.287
H -0.493 -0.445 1.688
H -1.138 -2.840 1.503
H -0.322 -2.774 -2.683
H 0.329 -0.387 -2.520

O=C(OCO)c1ncncc1NS(=O)(=O)c1nn[nH]n1, C7H7N7O5S

Harmonic vibrations (cm^-1): 19, 42, 68, 87, 99, 118, 124, 143, 159, 173, 194, 253, 264, 305, 328, 348, 361, 400, 425, 431, 503, 522, 529, 573, 596, 617, 656, 671, 688, 727, 754, 758, 769, 830, 843, 874, 921, 954, 969, 1008, 1032, 1055, 1076, 1114, 1122, 1139, 1159, 1195, 1199, 1216, 1236, 1258, 1308, 1330, 1335, 1341, 1396, 1407, 1425, 1439, 1459, 1470, 1493, 1499, 1523, 1603, 1616, 1758, 3098, 3193, 3206, 3209, 3491, 3593, 3776
Zero-point energy: 477.7 kJ/mol
Entropy at 298.15 K (vibrations below 60 cm^-1 counted as 60): 548.0 J/(mol K)
Rotational constants (GHz): 0.398, 0.355, 0.251

27
C7H7N7O5S
O 1.396 1.412 -0.853
C 1.091 0.263 -1.090
O 1.928 -0.765 -1.000
C 3.252 -0.408 -0.558
O 3.264 -0.081 0.788
C -0.295 -0.154 -1.467
N -0.416 -1.199 -2.290
C -1.653 -1.553 -2.614
N -2.785 -0.980 -2.195
C -2.656 0.057 -1.379
C -1.405 0.533 -0.975
N -1.305 1.648 -0.111
S -1.822 1.486 1.442
O -1.479 2.695 2.096
O -3.134 0.952 1.425
C -0.762 0.210 2.057
N -1.154 -0.949 2.626
N -0.048 -1.617 2.852
N 0.934 -0.853 2.415
N 0.552 0.299 1.906
H 3.610 0.408 -1.181
H 3.836 -1.308 -0.694
H 2.859 0.790 0.876
H -1.755 -2.393 -3.287
H -3.556 0.537 -1.022
H -0.400 2.110 -0.152
H 1.903 -1.142 2.385